Electron affinities of radicals (calculated, isolated molecules, 298.15 K, machine-learned potential, ±0.6 kcal/mol)

{"radical": "[NH]Cc1cccc(S(=O)(=O)NCC2CC2)c1", "anion": "[NH-]Cc1cccc(S(=O)(=O)NCC2CC2)c1", "electron_affinity_kcal_per_mol": 38.8}
{"radical": "NCc1cccc(S(=O)(=O)[N]CC2CC2)c1", "anion": "NCc1cccc(S(=O)(=O)[N-]CC2CC2)c1", "electron_affinity_kcal_per_mol": 75.9}
{"radical": "[NH]c1ccc(-c2cc(=O)[nH]c(=O)[nH]2)cc1", "anion": "[NH-]c1ccc(-c2cc(=O)[nH]c(=O)[nH]2)cc1", "electron_affinity_kcal_per_mol": 63.5}
{"radical": "Nc1ccc(C2=CC(=O)[N]C(=O)N2)cc1", "anion": "Nc1ccc(-c2cc(=O)[n-]c(=O)[nH]2)cc1", "electron_affinity_kcal_per_mol": 87.0}
{"radical": "Nc1ccc(C2=CC(=O)NC(=O)[N]2)cc1", "anion": "Nc1ccc(-c2cc(=O)[nH]c(=O)[n-]2)cc1", "electron_affinity_kcal_per_mol": 78.8}
{"radical": "CC(C)c1cccc2c1[N]C([N+](=O)[O-])=C2", "anion": "CC(C)c1cccc2cc([N+](=O)[O-])[n-]c12", "electron_affinity_kcal_per_mol": 76.1}
{"radical": "COC(=O)C1=CC=C(c2ccccc2)[N]1", "anion": "COC(=O)c1ccc(-c2ccccc2)[n-]1", "electron_affinity_kcal_per_mol": 65.2}
{"radical": "Cc1noc([S])n1", "anion": "Cc1noc([S-])n1", "electron_affinity_kcal_per_mol": 76.5}